## Bond lengths and angles (calculated, isolated molecules, atoms numbered as in the SMILES, hydrogens last)

### C[C@@H](CO)c1nccnn1

bond: length (Å)
C1-C2: 1.529
C2-C3: 1.527
C3-O4: 1.411
C2-C5: 1.504
C5:N6: 1.347
N6:C7: 1.318
C7:C8: 1.396
C8:N9: 1.323
N9:N10: 1.334
N10:C5: 1.333
C1-H11: 1.088
C1-H12: 1.089
C1-H13: 1.088
C2-H14: 1.093
C3-H15: 1.089
C3-H16: 1.094
O4-H17: 0.964
C7-H18: 1.082
C8-H19: 1.080

angle: value (degrees)
C1-C2-C3: 111.9
C1-C2-C5: 109.6
C3-C2-C5: 112.9
C2-C3-O4: 113.7
C2-C5-N6: 116.9
C2-C5-N10: 118.0
N6-C5-N10: 125.1
C5-N6-C7: 115.2
N6-C7-C8: 121.0
C7-C8-N9: 121.4
C8-N9-N10: 118.0
N9-N10-C5: 119.5

### CC(=O)CCC=C=C[SiH3]

bond: length (Å)
C1-C2: 1.506
C2=O3: 1.211
C2-C4: 1.517
C4-C5: 1.517
C5-C6: 1.508
C6=C7: 1.308
C7=C8: 1.311
C8-Si9: 1.861
C1-H10: 1.090
C1-H11: 1.085
C1-H12: 1.091
C4-H13: 1.094
C4-H14: 1.092
C5-H15: 1.092
C5-H16: 1.091
C6-H17: 1.084
C8-H18: 1.087
Si9-H19: 1.478
Si9-H20: 1.470
Si9-H21: 1.477

angle: value (degrees)
C1-C2-O3: 122.0
C1-C2-C4: 116.1
O3-C2-C4: 121.9
C2-C4-C5: 113.7
C4-C5-C6: 113.4
C5-C6-C7: 123.7
C6-C7-C8: 175.1
C7-C8-Si9: 120.3

### FCNc1ccccc1

bond: length (Å)
F1-C2: 1.405
C2-N3: 1.399
N3-C4: 1.402
C4:C5: 1.397
C5:C6: 1.386
C6:C7: 1.392
C7:C8: 1.388
C8:C9: 1.391
C9:C4: 1.395
C2-H10: 1.087
C2-H11: 1.086
N3-H12: 1.005
C5-H13: 1.082
C6-H14: 1.081
C7-H15: 1.080
C8-H16: 1.081
C9-H17: 1.080

angle: value (degrees)
F1-C2-N3: 113.3
C2-N3-C4: 122.1
N3-C4-C5: 118.6
N3-C4-C9: 122.2
C5-C4-C9: 119.2
C4-C5-C6: 120.5
C5-C6-C7: 120.5
C6-C7-C8: 119.1
C7-C8-C9: 120.9
C8-C9-C4: 119.9